# Geometry and vibrations, calculated (isolated molecules, Å, at the energy minimum)

## C[C@]12CCN[C@H]([N+](=O)[O-])[C@@H]1CC[C@H](Br)C2, C10H17BrN2O2

32
C[C@]12CCN[C@H]([N+](=O)[O-])[C@@H]1CC[C@H](Br)C2
H 0.1040 -2.7353 -0.3279
H -1.2268 1.0449 -2.4663
H 0.8481 1.1826 -1.6877
C 0.7099 0.5421 1.6908
O -0.5703 3.0569 -1.2170
H -2.7107 0.0973 -2.4120
C 1.0089 -1.9361 1.4416
H 2.5871 -0.5204 1.3671
H 1.2924 1.3996 1.3643
H 0.0961 -2.1396 1.9966
Br 2.1416 -3.4716 1.8698
C -0.3913 0.2128 0.6779
H -0.6794 -1.3620 -2.3737
C 1.2151 0.2340 -1.3014
C -1.3178 1.3910 0.3377
H 1.9231 -0.7344 2.9724
C -1.8255 0.3775 -1.8430
N -0.5304 2.6799 -0.0567
C 1.6566 -0.6556 1.9203
C 0.1418 -0.5562 -0.5466
H -1.7133 -1.5580 -0.9588
H 1.5663 -0.3562 -2.1487
C -1.0413 -0.8648 -1.4709
C 0.7547 -1.9025 -0.0579
H 2.0761 0.4409 -0.6663
H 1.7052 -2.0657 -0.5676
H 0.2405 0.8352 2.6305
H -1.0961 -0.4671 1.1683
H -2.9188 1.7966 -0.8176
N -2.2898 1.0332 -0.6204
H -1.7956 1.7347 1.2539
O 0.0399 3.2665 0.8492

Harmonic vibrations (cm^-1): 39, 69, 101, 132, 150, 170, 176, 231, 256, 269, 288, 329, 337, 355, 379, 406, 422, 470, 491, 524, 550, 594, 665, 696, 734, 762, 798, 832, 856, 876, 912, 922, 948, 967, 982, 1001, 1008, 1048, 1068, 1089, 1118, 1140, 1173, 1184, 1194, 1207, 1232, 1234, 1257, 1276, 1286, 1320, 1326, 1336, 1342, 1350, 1372, 1378, 1390, 1394, 1398, 1405, 1426, 1427, 1481, 1490, 1494, 1509, 1514, 1520, 1520, 1534, 1602, 3016, 3028, 3040, 3044, 3047, 3054, 3059, 3079, 3086, 3094, 3098, 3102, 3110, 3112, 3127, 3139, 3575
Zero-point energy: 7.472 eV
Entropy at 298.15 K (vibrations below 60 cm^-1 counted as 60): 494.6 J/(mol K)
Rotational constants (GHz): 1.042, 0.231, 0.209

## C[C@]12CCN[C@@H]([N+](=O)[O-])[C@H]1CC[C@H](Br)C2, C10H17BrN2O2

32
C[C@]12CCN[C@@H]([N+](=O)[O-])[C@H]1CC[C@H](Br)C2
H 1.8678 -1.1788 -1.1565
C 1.2313 -1.3646 -0.2810
H 2.6300 0.6744 1.9174
H 2.8735 0.6970 0.1728
C -2.4643 -0.4517 0.4626
H -0.7095 -1.0134 1.5888
H -1.1363 2.6246 -0.3498
H 0.2938 0.9611 -2.5977
O 0.3888 -3.3259 -1.2150
C -1.1239 -1.1685 0.5920
H 1.8430 0.9346 -1.7600
H 1.1225 2.3152 0.7424
O 1.6935 -3.5328 0.5020
H -2.9118 -0.6597 -0.5124
C -1.2866 1.5491 -0.4622
C -0.1256 -0.6886 -0.4635
N 1.8247 -0.9822 0.9676
H -1.9120 1.2918 1.5980
C 0.0819 0.8456 -0.4439
H -1.7495 1.3909 -1.4405
H -0.5056 -0.9646 -1.4499
C 0.8804 1.2520 0.8048
Br -3.9490 1.9872 0.4212
H -3.1602 -0.8027 1.2232
C 0.8200 1.3023 -1.7056
C -2.2455 1.0391 0.5943
H 2.6320 -1.5586 1.1608
H -1.2822 -2.2416 0.4777
C 2.1575 0.4408 0.9652
N 1.0814 -2.8721 -0.3189
H 0.8625 2.3920 -1.7356
H 0.2773 1.1083 1.7019

Harmonic vibrations (cm^-1): 41, 69, 99, 140, 153, 176, 200, 233, 243, 261, 283, 302, 341, 359, 402, 431, 449, 485, 491, 522, 564, 578, 688, 723, 746, 793, 826, 848, 861, 901, 911, 927, 948, 979, 994, 1004, 1025, 1026, 1062, 1085, 1116, 1141, 1143, 1165, 1191, 1208, 1212, 1232, 1260, 1275, 1279, 1315, 1330, 1333, 1338, 1361, 1363, 1381, 1390, 1390, 1405, 1409, 1416, 1421, 1478, 1481, 1484, 1500, 1501, 1510, 1512, 1525, 1612, 2970, 2983, 3027, 3035, 3040, 3043, 3053, 3057, 3077, 3090, 3098, 3101, 3102, 3106, 3115, 3122, 3556
Zero-point energy: 7.465 eV
Entropy at 298.15 K (vibrations below 60 cm^-1 counted as 60): 492.7 J/(mol K)
Rotational constants (GHz): 0.912, 0.234, 0.209